Calculated bond lengths and angles (isolated molecules, atoms numbered as in the SMILES, hydrogens last)

CCOc1nc(/C(Cl)=C\[C@H]2CSN[C@]2([N+](=O)[O-])C(C)(C)C)no1

bond: length (Å)
C1-C2: 1.508
C2-O3: 1.452
O3-C4: 1.305
C4:N5: 1.299
N5:C6: 1.374
C6-C7: 1.466
C7-Cl8: 1.731
C7=C9: 1.336
C9-C10: 1.496
C10-C11: 1.530
C11-S12: 1.809
S12-N13: 1.764
N13-C14: 1.433
C14-N15: 1.573
N15=O16: 1.220
N15-O17: 1.220
C14-C18: 1.558
C18-C19: 1.532
C18-C20: 1.531
C18-C21: 1.530
C6:N22: 1.307
N22:O23: 1.410
O23:C4: 1.331
C14-C10: 1.540
C1-H24: 1.089
C1-H25: 1.088
C1-H26: 1.088
C2-H27: 1.085
C2-H28: 1.087
C9-H29: 1.079
C10-H30: 1.088
C11-H31: 1.087
C11-H32: 1.089
N13-H33: 1.015
C19-H34: 1.090
C19-H35: 1.090
C19-H36: 1.089
C20-H37: 1.089
C20-H38: 1.089
C20-H39: 1.090
C21-H40: 1.089
C21-H41: 1.090
C21-H42: 1.088

angle: value (degrees)
C1-C2-O3: 110.8
C2-O3-C4: 115.1
O3-C4-N5: 129.6
O3-C4-O23: 115.2
N5-C4-O23: 115.2
C4-N5-C6: 100.8
N5-C6-C7: 123.4
N5-C6-N22: 115.5
C7-C6-N22: 121.2
C6-C7-Cl8: 113.8
C6-C7-C9: 126.0
Cl8-C7-C9: 120.2
C7-C9-C10: 123.6
C9-C10-C11: 112.8

CCOc1nc(/C(Cl)=C\[C@H]2CSN[C@@]2([N+](=O)[O-])C(C)(C)C)no1

bond: length (Å)
C1-C2: 1.509
C2-O3: 1.451
O3-C4: 1.305
C4:N5: 1.300
N5:C6: 1.374
C6-C7: 1.467
C7-Cl8: 1.731
C7=C9: 1.334
C9-C10: 1.497
C10-C11: 1.536
C11-S12: 1.808
S12-N13: 1.755
N13-C14: 1.432
C14-N15: 1.585
N15=O16: 1.219
N15-O17: 1.219
C14-C18: 1.562
C18-C19: 1.533
C18-C20: 1.531
C18-C21: 1.533
C6:N22: 1.306
N22:O23: 1.411
O23:C4: 1.331
C14-C10: 1.539
C1-H24: 1.088
C1-H25: 1.089
C1-H26: 1.088
C2-H27: 1.085
C2-H28: 1.088
C9-H29: 1.083
C10-H30: 1.085
C11-H31: 1.087
C11-H32: 1.089
N13-H33: 1.015
C19-H34: 1.090
C19-H35: 1.089
C19-H36: 1.090
C20-H37: 1.091
C20-H38: 1.090
C20-H39: 1.087
C21-H40: 1.090
C21-H41: 1.087
C21-H42: 1.087

angle: value (degrees)
C1-C2-O3: 111.0
C2-O3-C4: 115.1
O3-C4-N5: 129.6
O3-C4-O23: 115.2
N5-C4-O23: 115.2
C4-N5-C6: 100.7
N5-C6-C7: 123.2
N5-C6-N22: 115.6
C7-C6-N22: 121.2
C6-C7-Cl8: 114.1
C6-C7-C9: 125.4
Cl8-C7-C9: 120.5
C7-C9-C10: 124.5
C9-C10-C11: 110.0

CCOc1nc(C(N)=O)nc2c1[C@H]([C@H](O)Br)[C@H](CO)C2

bond: length (Å)
C1-C2: 1.506
C2-O3: 1.444
O3-C4: 1.332
C4:N5: 1.323
N5:C6: 1.334
C6-C7: 1.519
C7-N8: 1.351
C7=O9: 1.212
C6:N10: 1.332
N10:C11: 1.338
C11:C12: 1.377
C12-C13: 1.505
C13-C14: 1.530
C14-O15: 1.362
C14-Br16: 2.023
C13-C17: 1.562
C17-C18: 1.516
C18-O19: 1.433
C17-C20: 1.543
C12:C4: 1.396
C20-C11: 1.498
C1-H21: 1.088
C1-H22: 1.089
C1-H23: 1.088
C2-H24: 1.088
C2-H25: 1.088
N8-H26: 1.003
N8-H27: 1.002
C13-H28: 1.090
C14-H29: 1.085
O15-H30: 0.974
C17-H31: 1.094
C18-H32: 1.089
C18-H33: 1.091
O19-H34: 0.962
C20-H35: 1.089
C20-H36: 1.092

angle: value (degrees)
C1-C2-O3: 106.6
C2-O3-C4: 116.7
O3-C4-N5: 120.3
O3-C4-C12: 118.4
N5-C4-C12: 121.4
C4-N5-C6: 116.8
N5-C6-C7: 115.7
N5-C6-N10: 127.3
C7-C6-N10: 116.9
C6-C7-N8: 113.2
C6-C7-O9: 122.2
N8-C7-O9: 124.6
C6-N10-C11: 114.4
N10-C11-C12: 123.7